# Electron affinities of radicals (computed, isolated molecules, 298.15 K, ±2 kJ/mol)

radical	anion	electron affinity (kJ/mol)
NC(=O)c1ccc(C[O])nn1	NC(=O)c1ccc(C[O-])nn1	254
[NH]C(=O)c1ccc(C2CC2)nn1	[NH-]C(=O)c1ccc(C2CC2)nn1	299
[NH]C(=O)c1ccc(Cc2ccccc2)nn1	[NH-]C(=O)c1ccc(Cc2ccccc2)nn1	305
[NH]C(=O)c1ccc(-c2ccccc2)nn1	[NH-]C(=O)c1ccc(-c2ccccc2)nn1	309
[NH]C(=O)c1ccc(CO)nn1	[NH-]C(=O)c1ccc(CO)nn1	322
[NH]C(=O)c1ccc(Br)nn1	[NH-]C(=O)c1ccc(Br)nn1	329
[NH]C(=O)c1ccc(C=O)nn1	[NH-]C(=O)c1ccc(C=O)nn1	335